# Calculated reaction enthalpies from bond strengths (gas phase, 298.15 K, bond dissociation enthalpies in kcal/mol, from a machine-learned potential, ±0.5 kcal/mol)

c1nc2c(s1)SCCC2 + chlorine, ClCl → Clc1nc2c(s1)SCCC2 + hydrogen chloride, Cl; broken C-H in c1nc2c(s1)SCCC2 111.0, Cl-Cl in chlorine, ClCl 57.8; formed C-Cl in Clc1nc2c(s1)SCCC2 92.8, H-Cl in hydrogen chloride, Cl 103.0; ΔH 168.8 - 195.8 = -27.0 kcal/mol

c1ncc2c(n1)NCC2 + chlorine, ClCl → hydrogen chloride, Cl + Clc1ncc2c(n1)NCC2; broken H-C in c1ncc2c(n1)NCC2 108.4, Cl-Cl in chlorine, ClCl 57.8; formed H-Cl in hydrogen chloride, Cl 103.0, C-Cl in Clc1ncc2c(n1)NCC2 93.6; ΔH 166.2 - 196.6 = -30.4 kcal/mol